# Reaction thermochemistry, calculated (gas phase, 298.15 K, ±2 kJ/mol)

| reaction | type | heat of reaction (kJ/mol) |
| --- | --- | --- |
| COC(=O)CCN=O + water (O) = O=NCCC(=O)O + methanol (CO) | reverse of the esterification with methanol | 21 |
| O=NC(Cl)CC(=O)O + hydrogen chloride (Cl) = O=NCCC(=O)O + chlorine (ClCl) | reverse of the chlorination of a saturated carbon | 105 |
| CCN=O + carbon dioxide (O=C=O) = O=NCCC(=O)O | reverse of the loss of carbon dioxide | 30 |
| O=NCC(Cl)C(=O)O + hydrogen chloride (Cl) = O=NCCC(=O)O + chlorine (ClCl) | reverse of the chlorination of a saturated carbon | 100 |
| CNC(=O)CCN=O + water (O) = O=NCCC(=O)O + methylamine (CN) | reverse of the condensation of the acid with methylamine | 24 |
| acetic acid (CC(=O)O) + CCN=O = O=NCCC(=O)O + methane (C) | reverse of the exchange of groups with methane | -8 |
| propionic acid (CCC(=O)O) + CN=O = O=NCCC(=O)O + methane (C) | reverse of the exchange of groups with methane | -15 |
| CCCCCN=O = O=NCCC1CC1 + hydrogen ([H][H]) | reverse of the opening of the three-membered ring with hydrogen | 151 |
| ethylcyclopropane (CCC1CC1) + CN=O = O=NCCC1CC1 + methane (C) | reverse of the exchange of groups with methane | -16 |
| O=NCCC1CC1Cl + hydrogen chloride (Cl) = O=NCCC1CC1 + chlorine (ClCl) | reverse of the chlorination of a saturated carbon | 117 |
| methylcyclopropane (CC1CC1) + CCN=O = O=NCCC1CC1 + methane (C) | reverse of the exchange of groups with methane | -10 |
| O=NCCC1(Cl)CC1 + hydrogen chloride (Cl) = O=NCCC1CC1 + chlorine (ClCl) | reverse of the chlorination of a saturated carbon | 126 |
| CC(C)CCN=O = O=NCCC1CC1 + hydrogen ([H][H]) | reverse of the opening of the three-membered ring with hydrogen | 157 |
| O=NCCC1CC(Cl)C1 + hydrogen chloride (Cl) = O=NCCC1CCC1 + chlorine (ClCl) | reverse of the chlorination of a saturated carbon | 134 |
| CCC(C)CCN=O = O=NCCC1CCC1 + hydrogen ([H][H]) | reverse of the opening of the four-membered ring with hydrogen | 143 |
| O=NCCC1CCC1Cl + hydrogen chloride (Cl) = O=NCCC1CCC1 + chlorine (ClCl) | reverse of the chlorination of a saturated carbon | 136 |
| CCCCCCN=O = O=NCCC1CCC1 + hydrogen ([H][H]) | reverse of the opening of the four-membered ring with hydrogen | 139 |
| ethylcyclobutane (CCC1CCC1) + CN=O = O=NCCC1CCC1 + methane (C) | reverse of the exchange of groups with methane | -17 |
| methylcyclobutane (CC1CCC1) + CCN=O = O=NCCC1CCC1 + methane (C) | reverse of the exchange of groups with methane | -10 |